**Effects of one substituent, calculated (isolated molecules, 298.15 K, from a machine-learned potential, ±2 kJ/mol)**

**Bond dissociation enthalpy**

substituent: molecule; product; bond dissociation enthalpy (kJ/mol)
methyl: CCOC(=O)CC(=O)OO; CCOC(=O)[CH]C(=O)OO + [H]; 403.4
cyano: N#CCOC(=O)CC(=O)OO; N#CCOC(=O)[CH]C(=O)OO + [H]; 404.4
carboxy: O=C(O)COC(=O)CC(=O)OO; O=C(O)COC(=O)[CH]C(=O)OO + [H]; 404.8
H: COC(=O)CC(=O)OO; COC(=O)[CH]C(=O)OO + [H]; 405.0
mercapto: O=C(CC(=O)OCS)OO; O=C([CH]C(=O)OCS)OO + [H]; 405.0
isopropyl: CC(C)COC(=O)CC(=O)OO; CC(C)COC(=O)[CH]C(=O)OO + [H]; 406.1
methylthio: CSCOC(=O)CC(=O)OO; CSCOC(=O)[CH]C(=O)OO + [H]; 406.2
methoxycarbonyl: COC(=O)COC(=O)CC(=O)OO; COC(=O)COC(=O)[CH]C(=O)OO + [H]; 411.2

**Deprotonation enthalpy**

substituent: molecule; product; deprotonation enthalpy (kJ/mol)
nitro: O=[N+]([O-])COc1ccccc1; O=[N+]([O-])[CH-]Oc1ccccc1; 1463.9
formyl: O=CCOc1ccccc1; O=C[CH-]Oc1ccccc1; 1482.4
acetyl: CC(=O)COc1ccccc1; CC(=O)[CH-]Oc1ccccc1; 1499.4
methylsulfonyl: CS(=O)(=O)COc1ccccc1; CS(=O)(=O)[CH-]Oc1ccccc1; 1505.4
carboxy: O=C(O)COc1ccccc1; O=C(O)[CH-]Oc1ccccc1; 1505.8
methoxycarbonyl: COC(=O)COc1ccccc1; COC(=O)[CH-]Oc1ccccc1; 1520.6
cyano: N#CCOc1ccccc1; N#C[CH-]Oc1ccccc1; 1522.1
carbamoyl: NC(=O)COc1ccccc1; NC(=O)[CH-]Oc1ccccc1; 1542.6

**Proton affinity**

substituent: molecule; product; proton affinity (kJ/mol)
methylsulfinyl: CS(=O)C(=N)CCN; CS(=O)C(=[NH2+])CCN; 945.0
H: N=CCCN; NCCC=[NH2+]; 960.3
mercapto: N=C(S)CCN; NCCC(=[NH2+])S; 967.9
chloromethyl: N=C(CCl)CCN; NCCC(=[NH2+])CCl; 971.1
oxiranyl: N=C(CCN)C1CO1; NCCC(=[NH2+])C1CO1; 977.0
methoxy: COC(=N)CCN; COC(=[NH2+])CCN; 983.3
propynyl: CC#CC(=N)CCN; CC#CC(=[NH2+])CCN; 987.4
isopropenyl: C=C(C)C(=N)CCN; C=C(C)C(=[NH2+])CCN; 997.7
4-aminophenyl: N=C(CCN)c1ccc(N)cc1; NCCC(=[NH2+])c1ccc(N)cc1; 1036.1